Reaction enthalpies from bond strengths (calculated, gas phase, 298.15 K, bond dissociation enthalpies in kcal/mol, ±0.5 kcal/mol)

CSCC=CC(=O)O + OO -> CSCC(O)=CC(=O)O + O; broken C-H in CSCC=CC(=O)O 109.3, O-O in OO 50.1; formed C-O in CSCC(O)=CC(=O)O 118.5, H-O in O 118.6; ΔH 159.4 - 237.1 = -77.7 kcal/mol

CSCC=CCN + C -> CCC=CCSC + N; broken C-N in CSCC=CCN 70.7, C-H in C 104.7; formed C-C in CCC=CCSC 74.9, N-H in N 107.2; ΔH 175.4 - 182.1 = -6.7 kcal/mol